# Computed reaction thermochemistry (gas phase, 298.15 K, machine-learned potential, ±3 kJ/mol)

reaction                                                                         reaction enthalpy (kJ/mol)
COCC(=O)Nc1cccc(Cl)c1 + O[N+](=O)[O-] = COCC(=O)Nc1cc(Cl)cc([N+](=O)[O-])c1 + O  -122.1
CCOc1ncn[nH]1 + O[N+](=O)[O-] = CCOc1nc([N+](=O)[O-])n[nH]1 + O                  -95.6
N#CC(N)CC(N)=O + O = NC(=O)CC(N)C(N)=O                                           -100.4
C#CCNC(=O)C(C#C)CN + ClCl = C#CC(Cl)NC(=O)C(C#C)CN + Cl                          -112.0
Nc1ccc(C=S)cc1 + ClCl = Nc1ccc(C=S)cc1Cl + Cl                                    -125.4
Nc1ccc(CN(C=O)CBr)cc1 + Cl = Nc1ccc(CN(C=O)CCl)cc1 + Br                          10.0
OB(O)c1ccc(OC(F)(F)F)cc1Cl + ClCl = OB(O)c1cc(Cl)c(OC(F)(F)F)cc1Cl + Cl          -109.6
C=CC1CCCO1 + C=CC=C = C1=CCC(C2CCCO2)CC1                                         -170.0
CC(=O)N=COC(F)(F)F + [H][H] = CC(=O)NCOC(F)(F)F                                  -131.9
COC(=O)CC(N)CC(C)C + ClCl = COC(=O)CC(N)CC(C)(C)Cl + Cl                          -132.5